# Computed geometry (gas phase, Å, at the energy minimum)

## OCc1ccc2ccccc2c1Cc1cccnc1, C17H15NO

34
OCc1ccc2ccccc2c1Cc1cccnc1
O 3.0721 2.0890 1.0854
H 2.6241 2.7910 1.5621
H -1.1601 -1.4347 1.3844
C 0.9869 -1.5244 -1.3853
C 1.1858 -0.5020 0.9414
H 2.2092 -0.1646 1.0982
H 2.6474 2.7794 -0.8257
C 1.2709 -3.8869 -1.6165
C -3.1082 -0.6255 1.1707
C 1.0345 -2.6488 -2.1991
C 1.4056 -2.9646 0.4595
H 0.5951 3.7593 -0.8756
H 0.8396 -0.8466 1.9175
C -3.2897 1.6006 0.2737
H -3.8807 2.4496 -0.0443
C 2.4193 1.9344 -0.1712
H -1.8591 3.6651 -0.6783
H 0.7889 -0.5467 -1.8057
H 1.3101 -4.7823 -2.2227
H 1.5517 -3.1237 1.5227
C 0.9237 1.7968 -0.0442
C -1.2484 2.8311 -0.3585
H -3.5887 -1.5156 1.5512
C 0.3410 0.6608 0.4867
C -3.8944 0.4752 0.7669
N 1.4533 -4.0563 -0.3042
H -4.9710 0.4242 0.8447
H 2.8608 1.0451 -0.6188
C 1.1814 -1.6722 -0.0163
C -1.8789 1.6784 0.1652
C -1.0815 0.5798 0.5835
C -1.7406 -0.5754 1.0820
H 0.8853 -2.5705 -3.2662
C 0.1148 2.8810 -0.4633

Rotational constants (GHz): 0.491, 0.320, 0.226

## Cc1ccc([C@@H](N)CN(C)C)cc1, C11H18N2

31
Cc1ccc([C@@H](N)CN(C)C)cc1
C 0.7426 2.9551 -1.6891
C 0.2578 3.0158 -0.3847
C 1.3268 4.1678 -2.3571
H -0.1499 -1.8509 3.3626
C -0.3122 1.8985 0.2175
H -0.0118 -0.3068 -2.3155
C 0.7894 -3.5654 1.5212
C 0.1698 -1.3984 0.7365
H -1.7407 -1.6832 2.5929
H 1.2048 -3.7895 0.5408
H 0.3237 3.9460 0.1656
H -1.5648 -0.1815 1.0711
H 0.8012 -0.7978 1.4114
C -0.8745 -2.3344 2.6885
H 1.7509 4.8538 -1.6259
H 1.0156 1.6722 -3.3852
C 0.6432 1.7414 -2.3706
H 2.1112 3.8883 -3.0585
C -0.4107 0.6904 -0.4668
C -0.9752 -0.5330 0.2146
H -1.9691 -2.2267 -0.2697
H 1.5984 -3.1837 2.1631
H 0.7779 -1.6856 -0.1229
H 0.5632 4.7102 -2.9162
H 0.4151 -4.4899 1.9582
C 0.0744 0.6241 -1.7725
N -0.3000 -2.6149 1.3842
N -1.7517 -1.3433 -0.7147
H -2.6174 -0.8810 -0.9577
H -0.6865 1.9684 1.2317
H -1.2014 -3.2659 3.1472

Rotational constants (GHz): 1.986, 0.344, 0.337

## C#CC/C=C/C=C\CC(C)=O, C10H12O

23
C#CC/C=C/C=C\CC(C)=O
C -2.0603 2.0215 -0.3300
C 2.3388 -1.2185 1.7561
H 1.7524 -2.1192 -1.5282
H 1.8948 -0.2387 3.7512
C 1.5452 -1.6735 -0.5614
C 2.0967 -0.6934 2.8134
C -0.6163 -0.8909 -1.4086
C -1.7775 -0.2258 -1.2997
C -2.2561 0.5304 -0.0936
C 2.6240 -1.8500 0.4707
H -0.3931 -1.3716 -2.3545
H -0.6059 3.5833 -0.4380
H 0.0657 1.9346 -0.5947
H 3.5646 -1.4526 0.0814
O -2.9709 2.7219 -0.7107
H -3.3198 0.3588 0.0600
C -0.6735 2.5573 -0.0911
C 0.3889 -1.0279 -0.3690
H -1.7121 0.2272 0.8000
H -0.4544 2.5163 0.9772
H 2.7964 -2.9174 0.6306
H -2.4296 -0.1855 -2.1632
H 0.2023 -0.5863 0.6022

Rotational constants (GHz): 1.825, 0.513, 0.437

## C#CC/C=C\C=C\CC(C)=O, C10H12O

23
C#CC/C=C\C=C\CC(C)=O
H 1.7043 3.0095 -1.0225
H -2.5744 -0.5650 2.4567
C -1.7841 -0.8814 1.7770
C -0.8115 0.2340 1.5413
O -1.0881 -2.2091 3.6315
C 0.9598 2.2237 -1.0341
H 0.2735 -3.6835 2.0866
C -0.3108 -2.9738 1.5102
C -1.0659 -2.0537 2.4314
C 2.5469 1.0400 -3.9273
H -0.3853 0.6961 2.4258
H -0.2331 0.9932 -2.3389
C -0.4294 0.6592 0.3289
H 0.9626 2.1425 1.0437
C 0.5410 1.7233 0.1373
H 3.3672 0.7397 -4.5299
H -0.0087 2.6401 -2.8854
H 0.3365 -2.3950 0.8514
C 1.6121 1.3780 -3.2461
H -2.2228 -1.1955 0.8290
C 0.4942 1.8003 -2.3998
H -0.8633 0.1869 -0.5451
H -1.0207 -3.5094 0.8782

Rotational constants (GHz): 2.334, 0.371, 0.338

## N#C/C=C/[C@@H]1C[C@@H]1C(N)=O, C7H8N2O

18
N#C/C=C/[C@@H]1C[C@@H]1C(N)=O
H -1.5891 1.8648 -1.5005
H -0.5428 -0.2919 -2.2374
H -0.3622 -2.5840 -1.9121
H 2.5313 1.6045 0.5521
H -1.0300 -3.4009 -0.5441
C 0.6446 0.6953 0.8619
H -1.9648 1.0888 0.1221
H -0.0076 0.1961 1.5665
C 1.8621 1.1067 1.2409
C 2.3483 0.9156 2.5703
C -1.1084 -1.3766 -0.4118
N 2.7698 0.7714 3.6399
O -1.5905 -1.3290 0.7051
H 0.8293 1.3966 -1.1721
C 0.1417 0.8996 -0.5012
C -0.7336 -0.1552 -1.1827
C -1.3188 1.1486 -0.7413
N -0.8792 -2.5505 -1.0555

Rotational constants (GHz): 2.395, 0.691, 0.605